Calculated positions (Å), a molecule relaxed and distorted. Atoms in the order of the SMILES, hydrogens last

# CC(C)[C@@](O)(C#N)CS(C)(=O)=O

334.6 kJ/mol higher:
atom x y z
C1 -0.568 2.202 -1.831
C2 0.051 0.815 -1.558
C3 1.402 0.911 -1.974
C4 -0.065 0.590 -0.074
O5 0.412 1.560 0.771
C6 -1.601 0.297 0.232
N7 -2.750 0.360 0.430
C8 0.519 -0.827 0.301
S9 0.325 -1.413 1.881
C10 -1.114 -2.347 1.995
O11 0.329 -0.352 2.801
O12 1.456 -2.435 2.308
H13 -1.656 2.140 -1.506
H14 -0.010 2.945 -1.298
H15 -0.531 2.323 -2.850
H16 -0.459 0.075 -2.156
H17 2.139 -0.098 -1.780
H18 2.098 1.533 -1.287
H19 1.745 1.179 -2.928
H20 0.318 1.214 1.691
H21 1.702 -0.823 0.247
H22 0.071 -1.701 -0.316
H23 -1.097 -3.277 1.469
H24 -1.202 -2.741 2.937
H25 -1.826 -1.741 1.807

Relaxed:
atom x y z
C1 -0.546 2.150 -1.809
C2 0.103 0.807 -1.493
C3 1.581 0.832 -1.865
C4 -0.101 0.450 -0.003
O5 0.457 1.479 0.766
C6 -1.567 0.351 0.240
N7 -2.703 0.233 0.417
C8 0.549 -0.905 0.320
S9 0.378 -1.478 2.006
C10 -1.150 -2.350 2.083
O11 0.268 -0.310 2.845
O12 1.433 -2.418 2.230
H13 -1.602 2.163 -1.542
H14 -0.044 2.949 -1.267
H15 -0.465 2.351 -2.876
H16 -0.402 0.026 -2.068
H17 2.045 -0.152 -1.821
H18 2.127 1.506 -1.207
H19 1.687 1.196 -2.886
H20 0.430 1.200 1.694
H21 1.628 -0.809 0.210
H22 0.194 -1.697 -0.340
H23 -1.099 -3.205 1.415
H24 -1.226 -2.685 3.116
H25 -1.973 -1.687 1.833